Reaction enthalpies from bond strengths (calculated, isolated molecules, 298.15 K, bond dissociation enthalpies in kcal/mol, ±0.6 kcal/mol)

N#CCC=CC(=O)C[N+](=O)[O-] + chlorine, ClCl → hydrogen chloride, Cl + N#CCC=CC(=O)C(Cl)[N+](=O)[O-]: ΔH -23.2 kcal/mol
  broken: H-C in N#CCC=CC(=O)C[N+](=O)[O-] 97.1, Cl-Cl in chlorine, ClCl 57.8
  formed: H-Cl in hydrogen chloride, Cl 103.0, C-Cl in N#CCC=CC(=O)C(Cl)[N+](=O)[O-] 75.1